**Calculated conformers (isolated molecules, atoms numbered as in the SMILES, hydrogens last, ±0.1 kcal/mol)**

C[C@@H]1CC[C@@H]2C[C@@](CC(=O)O)(C(C)(C)C[Si](C)(C)C)C[C@@H]21:

conformer: shape, relative energy (kcal/mol)
- 1: C6-C7-C8-C9 -72°; C7-C8-C9-O10 72°; C8-C9-O11-H35 180°; C6-C7-C12-C13 -73°; C7-C12-C15-Si16 160°, 0.00
- 2: C6-C7-C8-C9 -49°; C7-C8-C9-O10 -80°; C8-C9-O11-H35 180°; C6-C7-C12-C13 -175°; C7-C12-C15-Si16 -164°, 0.58
- 3: C6-C7-C8-C9 -169°; C7-C8-C9-O10 57°; C8-C9-O11-H35 -177°; C6-C7-C12-C13 53°; C7-C12-C15-Si16 -161°, 1.02
- 4: C6-C7-C8-C9 71°; C7-C8-C9-O10 112°; C8-C9-O11-H35 -179°; C6-C7-C12-C13 -176°; C7-C12-C15-Si16 160°, 1.38
- 5: C6-C7-C8-C9 -64°; C7-C8-C9-O10 28°; C8-C9-O11-H35 -177°; C6-C7-C12-C13 175°; C7-C12-C15-Si16 -164°, 1.64

C[C@@H]1CC[C@@H]2C[C@](CC(=O)O)(C(C)(C)C[Si](C)(C)C)C[C@H]21:

- 1: C6-C7-C8-C9 52°; C7-C8-C9-O10 85°; C8-C9-O11-H35 180°; C6-C7-C12-C13 -66°; C7-C12-C15-Si16 163°, 0.00
- 2: C6-C7-C8-C9 51°; C7-C8-C9-O10 86°; C8-C9-O11-H35 180°; C6-C7-C12-C13 -66°; C7-C12-C15-Si16 -165°, 0.10
- 3: C6-C7-C8-C9 44°; C7-C8-C9-O10 -89°; C8-C9-O11-H35 180°; C6-C7-C12-C13 173°; C7-C12-C15-Si16 -167°, 0.90
- 4: C6-C7-C8-C9 52°; C7-C8-C9-O10 84°; C8-C9-O11-H35 180°; C6-C7-C12-C13 -68°; C7-C12-C15-Si16 62°, 0.97
- 5: C6-C7-C8-C9 168°; C7-C8-C9-O10 -51°; C8-C9-O11-H35 177°; C6-C7-C12-C13 -65°; C7-C12-C15-Si16 -165°, 1.26